Relaxed molecules, calculated positions (Å). Atoms in the order of the SMILES, hydrogens last

FC(F)/C=C/C=C\C=C\C1CC1:

Bonds of each atom but hydrogen, with their lengths:
F1: C2 1.365
C2: F1 1.365, F3 1.363, C4 1.481, H13 1.089
F3: C2 1.363
C4: C2 1.481, C5 1.339, H14 1.084
C5: C4 1.339, C6 1.448, H15 1.084
C6: C5 1.448, C7 1.351, H16 1.085
C7: C6 1.351, C8 1.447, H17 1.083
C8: C7 1.447, C9 1.343, H18 1.082
C9: C8 1.343, C10 1.476, H19 1.086
C10: C9 1.476, C11 1.499, C12 1.512, H20 1.082
C11: C10 1.499, C12 1.502, H21 1.079, H22 1.079
C12: C10 1.512, C11 1.502, H23 1.080, H24 1.079

Double bonds: C4=C5, C6=C7, C8=C9

Angles: F1–C2–F3 106°, F1–C2–C4 111°, F3–C2–C4 110°, C2–C4–C5 122°, C4–C5–C6 123°, C5–C6–C7 126°, C6–C7–C8 127°, C7–C8–C9 122°, C8–C9–C10 126°, C9–C10–C11 122°, C9–C10–C12 120°, C11–C10–C12 60°, C10–C11–C12 60°, C10–C12–C11 60°

atom x y z
F1 -0.175 -5.155 -1.435
C2 0.625 -4.300 -0.734
F3 1.767 -4.992 -0.462
C4 0.930 -3.096 -1.540
C5 0.590 -1.866 -1.133
C6 0.878 -0.670 -1.896
C7 0.549 0.591 -1.541
C8 -0.163 0.994 -0.347
C9 -0.465 2.278 -0.093
C10 -1.173 2.776 1.103
C11 -1.259 1.972 2.365
C12 -0.378 3.188 2.321
H13 0.131 -4.077 0.211
H14 1.444 -3.266 -2.479
H15 0.077 -1.760 -0.184
H16 1.404 -0.817 -2.833
H17 0.833 1.392 -2.213
H18 -0.473 0.234 0.358
H19 -0.167 3.028 -0.819
H20 -2.023 3.410 0.887
H21 -0.770 1.011 2.390
H22 -2.175 2.028 2.933
H23 -0.693 4.072 2.856
H24 0.688 3.023 2.283

C=CCCC(=S)c1ccc(C#N)cc1:

Bonds of each atom but hydrogen, with their lengths:
C1: C2 1.332, H15 1.080, H16 1.083
C2: C1 1.332, C3 1.497, H17 1.085
C3: C2 1.497, C4 1.540, H18 1.090, H19 1.092
C4: C3 1.540, C5 1.506, H20 1.093, H21 1.088
C5: C4 1.506, S6 1.629, C7 1.483
S6: C5 1.629
C7: C5 1.483, C8 1.399, C14 1.399
C8: C7 1.399, C9 1.383, H22 1.081
C9: C8 1.383, C10 1.397, H23 1.079
C10: C9 1.397, C11 1.435, C13 1.395
C11: C10 1.435, N12 1.157
N12: C11 1.157
C13: C10 1.395, C14 1.386, H24 1.080
C14: C7 1.399, C13 1.386, H25 1.081

Double bonds: C1=C2, C5=S6
Triple bond: C11#N12
Aromatic bonds: C7:C8, C7:C14, C8:C9, C9:C10, C10:C13, C13:C14

Angles: C1–C2–C3 124°, C2–C3–C4 112°, C3–C4–C5 112°, C4–C5–S6 121°, C4–C5–C7 117°, S6–C5–C7 121°, C5–C7–C8 120°, C5–C7–C14 121°, C8–C7–C14 119°, C7–C8–C9 121°, C8–C9–C10 120°, C9–C10–C11 120°, C9–C10–C13 120°, C11–C10–C13 120°, C10–C11–N12 180°, C10–C13–C14 120°, C7–C14–C13 121°

atom x y z
C1 1.222 2.314 -1.546
C2 2.195 1.673 -0.900
C3 2.063 1.134 0.490
C4 2.264 -0.392 0.536
C5 1.287 -1.116 -0.352
S6 1.797 -1.977 -1.637
C7 -0.155 -0.983 -0.033
C8 -1.114 -1.057 -1.049
C9 -2.462 -0.944 -0.763
C10 -2.877 -0.764 0.559
C11 -4.275 -0.656 0.865
N12 -5.402 -0.570 1.113
C13 -1.934 -0.686 1.584
C14 -0.585 -0.782 1.283
H15 1.359 2.677 -2.554
H16 0.261 2.491 -1.078
H17 3.142 1.500 -1.400
H18 1.085 1.400 0.892
H19 2.817 1.585 1.139
H20 2.156 -0.738 1.567
H21 3.270 -0.646 0.209
H22 -0.781 -1.202 -2.067
H23 -3.197 -0.994 -1.552
H24 -2.262 -0.548 2.604
H25 0.133 -0.720 2.089

CP(C)(=O)c1cccc(CN)c1:

Bonds of each atom but hydrogen, with their lengths:
C1: P2 1.801, H13 1.090, H14 1.089, H15 1.088
P2: C1 1.801, C3 1.801, O4 1.477, C5 1.804
C3: P2 1.801, H16 1.088, H17 1.089, H18 1.090
O4: P2 1.477
C5: P2 1.804, C6 1.395, C12 1.396
C6: C5 1.395, C7 1.392, H19 1.081
C7: C6 1.392, C8 1.391, H20 1.080
C8: C7 1.391, C9 1.395, H21 1.082
C9: C8 1.395, C10 1.509, C12 1.391
C10: C9 1.509, N11 1.461, H22 1.095, H23 1.092
N11: C10 1.461, H24 1.011, H25 1.012
C12: C5 1.396, C9 1.391, H26 1.083

Double bond: P2=O4
Aromatic bonds: C5:C6, C5:C12, C6:C7, C7:C8, C8:C9, C9:C12

Angles: C1–P2–C3 105°, C1–P2–O4 114°, C1–P2–C5 105°, C3–P2–O4 114°, C3–P2–C5 105°, O4–P2–C5 113°, P2–C5–C6 118°, P2–C5–C12 122°, C6–C5–C12 120°, C5–C6–C7 120°, C6–C7–C8 120°, C7–C8–C9 121°, C8–C9–C10 120°, C8–C9–C12 119°, C10–C9–C12 121°, C9–C10–N11 111°, C5–C12–C9 121°

atom x y z
C1 1.476 -2.454 1.042
P2 0.833 -1.031 1.940
C3 2.198 0.144 1.967
O4 0.288 -1.355 3.274
C5 -0.397 -0.303 0.840
C6 -1.697 -0.158 1.325
C7 -2.678 0.396 0.508
C8 -2.360 0.804 -0.783
C9 -1.065 0.660 -1.281
C10 -0.739 1.076 -2.694
N11 0.610 1.630 -2.783
C12 -0.089 0.107 -0.458
H13 1.827 -2.173 0.049
H14 2.298 -2.888 1.609
H15 0.681 -3.191 0.949
H16 1.864 1.053 2.463
H17 3.021 -0.288 2.535
H18 2.537 0.386 0.960
H19 -1.917 -0.476 2.335
H20 -3.685 0.515 0.880
H21 -3.125 1.242 -1.411
H22 -1.522 1.757 -3.044
H23 -0.773 0.196 -3.340
H24 0.842 1.829 -3.747
H25 0.656 2.508 -2.281
H26 0.916 0.012 -0.850